**Calculated geometry (gas phase, Å, at the energy minimum)**

**COc1ccc2ccc(N)c(CO)c2n1, C11H12N2O2**

Rotational constants (GHz): 0.970, 0.477, 0.327

27
COc1ccc2ccc(N)c(CO)c2n1
H 2.0355 2.8793 -1.0723
H 1.7744 2.0237 3.4515
O -1.5669 -1.7974 -2.6263
C 1.7708 2.1370 0.9071
C -0.1752 -0.9211 2.0481
C -0.2410 0.0930 -2.9685
H 0.6476 0.7925 3.6429
N -0.6069 -0.8503 -0.7738
H -2.7649 -2.2719 -0.9985
H -0.6921 -1.6653 1.4480
H 0.9904 1.8256 -3.0877
C -0.7946 -0.8511 -2.0613
C 1.5795 2.1215 -0.4487
H 2.3797 2.9047 1.3668
C 0.5425 1.0769 -2.4474
H -1.7600 0.0661 2.6063
H -0.4555 0.0049 -4.0221
H -1.3472 -3.3072 -1.2187
C 1.1746 1.1506 1.7260
N 1.4101 1.1582 3.0923
O -1.0449 -0.3874 3.0581
C -2.1298 -2.7569 -1.7368
H -2.7133 -3.4222 -2.3638
H 0.6245 -1.4098 2.6052
C 0.1834 0.1346 -0.2372
C 0.7802 1.1286 -1.0509
C 0.3990 0.1433 1.1618

**COc1ccc2ccc3ccccc3c2c1C(C)(C)C, C19H20O**

Rotational constants (GHz): 0.587, 0.288, 0.219

40
COc1ccc2ccc3ccccc3c2c1C(C)(C)C
H 2.2888 -1.5429 -1.8210
H -3.4581 1.4704 2.8893
H -1.4126 0.6830 -1.7580
H 1.1378 2.5207 2.9383
C -2.7406 -2.5470 0.3129
H 1.0904 -1.6993 -3.1130
H 5.0497 0.2924 -0.7987
C 2.1565 1.3880 1.4395
H -4.7240 -0.4334 2.0626
C -3.8995 -2.0424 0.9187
C -0.3364 0.3228 0.7794
H -1.4435 -1.0719 -1.8965
C 1.2476 0.9321 -2.4521
C -0.8749 -0.1834 -2.1434
C -1.5574 -0.4748 0.7917
H -1.2467 2.4958 3.2794
C 0.7412 0.1491 -0.1437
H 1.1316 0.7230 -3.5163
C 1.0444 1.8064 2.1313
H -0.7006 -2.1864 -0.1793
C 4.3502 0.7124 -0.0830
H -2.7355 -3.5461 -0.0998
H -0.8519 -0.1066 -3.2310
C -0.2116 1.2697 1.8295
C -1.3701 1.6941 2.5628
H 2.3057 1.0352 -2.2415
H 0.7501 1.8794 -2.2391
O 3.0881 0.1667 -0.4137
H 0.7662 -2.3807 -1.5230
H -4.8018 -2.6367 0.9474
C -3.8606 -0.8080 1.5282
C 1.2247 -1.5389 -2.0414
C -2.6851 -0.0325 1.5223
C -1.5986 -1.7764 0.2560
H 3.1315 1.7462 1.7286
C 0.5794 -0.2064 -1.6459
H 4.6559 0.4301 0.9254
H 4.3472 1.8002 -0.1714
C 2.0041 0.5671 0.3124
C -2.5812 1.1286 2.3560

**COc1ccc2cccc(N)c2c1OC, C12H13NO2**

Rotational constants (GHz): 1.034, 0.514, 0.354

28
COc1ccc2cccc(N)c2c1OC
H 1.8101 0.0146 -2.2344
H 2.1156 -1.4902 -2.9255
C -0.5646 1.3265 0.6743
O -0.2665 2.6449 0.8385
H -2.1374 -3.2376 0.5383
H -2.2283 1.2074 2.0542
C 0.0081 -0.7511 -0.4843
C -1.0546 -1.4011 0.2105
C -1.6071 0.6708 1.3543
C 0.7820 -1.5273 -1.4146
H -2.1322 3.3771 1.3810
H 1.0702 -3.4356 -2.2935
H -1.0355 3.0049 2.7351
C -1.0933 3.3858 1.7141
C -0.5687 -3.4873 -0.8930
H -0.7681 -4.5353 -1.0672
C -1.3257 -2.7749 -0.0055
N 1.8678 -0.9798 -2.0949
C 0.2279 0.6283 -0.2229
H 2.1261 2.0655 0.8210
C 0.4775 -2.8606 -1.5932
C 2.3785 1.5347 -0.0949
H 3.0530 2.1389 -0.6947
H -2.6399 -1.1657 1.6407
H -0.7155 4.4022 1.6872
O 1.2092 1.3270 -0.8882
C -1.8373 -0.6605 1.1206
H 2.8487 0.5782 0.1369